# Isomers (calculated, isolated molecules, 298.15 K, from a machine-learned potential, ±0.5 kcal/mol)

## C9H7NO2

| isomer | enthalpy above the lowest of these (kcal/mol) |
| --- | --- |
| N#CCc1ccc(C(=O)O)cc1 | 0.0 |
| O=Cc1cc2cccc(O)c2[nH]1 | 8.7 |
| CC(=O)Oc1cccc(C#N)c1 | 10.5 |
| C#Cc1cccc(OC(C)=O)n1 | 45.8 |
| N#C/C=C\[C@H](C=O)c1ccco1 | 53.4 |
| c1cc2conc2c2c1OCC2 | 54.8 |

## C6H14OS

| isomer | enthalpy above the lowest of these (kcal/mol) |
| --- | --- |
| CCC[C@H](O)CSC | 0.0 |
| CC(C)(C)CSCO | 0.0 |
| CO[C@H](C)CCSC | 11.6 |